# Bond lengths and angles, computed (isolated molecules, atoms numbered as in the SMILES, hydrogens last)

## C[Si](C)(C)[C@@H]1C[C@@H]2C[C@H](F)C[C@@]2(N[C@H]2COCSC2)N1

| bond | length (Å) |
| --- | --- |
| C1-Si2 | 1.867 |
| Si2-C3 | 1.870 |
| Si2-C4 | 1.868 |
| Si2-C5 | 1.887 |
| C5-C6 | 1.554 |
| C6-C7 | 1.515 |
| C7-C8 | 1.518 |
| C8-C9 | 1.547 |
| C9-F10 | 1.397 |
| C9-C11 | 1.543 |
| C11-C12 | 1.529 |
| C12-N13 | 1.466 |
| N13-C14 | 1.454 |
| C14-C15 | 1.531 |
| C15-O16 | 1.424 |
| O16-C17 | 1.405 |
| C17-S18 | 1.810 |
| S18-C19 | 1.812 |
| C12-N20 | 1.464 |
| N20-C5 | 1.503 |
| C12-C7 | 1.532 |
| C19-C14 | 1.525 |
| C1-H21 | 1.092 |
| C1-H22 | 1.091 |
| C1-H23 | 1.091 |
| C3-H24 | 1.091 |
| C3-H25 | 1.091 |
| C3-H26 | 1.091 |
| C4-H27 | 1.091 |
| C4-H28 | 1.091 |
| C4-H29 | 1.092 |
| C5-H30 | 1.098 |
| C6-H31 | 1.089 |
| C6-H32 | 1.093 |
| C7-H33 | 1.097 |
| C8-H34 | 1.088 |
| C8-H35 | 1.087 |
| C9-H36 | 1.089 |
| C11-H37 | 1.087 |
| C11-H38 | 1.089 |
| N13-H39 | 1.013 |
| C14-H40 | 1.092 |
| C15-H41 | 1.097 |
| C15-H42 | 1.089 |
| C17-H43 | 1.095 |
| C17-H44 | 1.087 |
| C19-H45 | 1.091 |
| C19-H46 | 1.088 |
| N20-H47 | 1.012 |

| angle | value (degrees) |
| --- | --- |
| C1-Si2-C3 | 109.5 |
| C1-Si2-C4 | 109.4 |
| C1-Si2-C5 | 111.0 |
| C3-Si2-C4 | 110.5 |
| C3-Si2-C5 | 107.7 |
| C4-Si2-C5 | 108.8 |
| Si2-C5-C6 | 116.2 |
| Si2-C5-N20 | 114.7 |
| C6-C5-N20 | 106.1 |
| C5-C6-C7 | 98.5 |
| C6-C7-C8 | 130.9 |
| C6-C7-C12 | 102.3 |
| C8-C7-C12 | 103.3 |
| C7-C8-C9 | 101.4 |

## C#Cc1cc(CC)[nH]n1

| bond | length (Å) |
| --- | --- |
| C1#C2 | 1.206 |
| C2-C3 | 1.424 |
| C3:C4 | 1.414 |
| C4:C5 | 1.376 |
| C5-C6 | 1.491 |
| C6-C7 | 1.528 |
| C5:N8 | 1.355 |
| N8:N9 | 1.342 |
| N9:C3 | 1.335 |
| C1-H10 | 1.061 |
| C4-H11 | 1.075 |
| C6-H12 | 1.092 |
| C6-H13 | 1.089 |
| C7-H14 | 1.088 |
| C7-H15 | 1.089 |
| C7-H16 | 1.089 |
| N8-H17 | 1.004 |

| angle | value (degrees) |
| --- | --- |
| C1-C2-C3 | 178.0 |
| C2-C3-C4 | 127.4 |
| C2-C3-N9 | 121.1 |
| C4-C3-N9 | 111.6 |
| C3-C4-C5 | 105.1 |
| C4-C5-C6 | 132.1 |
| C4-C5-N8 | 105.4 |
| C6-C5-N8 | 122.4 |
| C5-C6-C7 | 112.5 |
| C5-N8-N9 | 114.2 |
| N8-N9-C3 | 103.8 |